# Bond dissociation enthalpies, calculated (isolated molecules, 298.15 K, some bonds left out, machine-learned potential, ±2 kJ/mol)

## CC(=O)NC(N)C(=O)NCC#N

bond: radicals formed | bond dissociation enthalpy (kJ/mol)
- C-C: [CH3] (methyl radical) + N#CCNC(=O)C(N)N[C]=O | 376
- C-N: C[C]=O (acetyl radical) + N#CCNC(=O)C([NH])N | 412
- C-N: CC([NH])=O + N#CCNC(=O)[CH]N | 371
- C-N: CC(=O)N[CH]C(=O)NCC#N + [NH2] (amino radical) | 325
- C-C: CC(=O)N[CH]N + N#CCN[C]=O | 368
- C-N: CC(=O)NC(N)[C]=O + N#CC[NH] | 434
- C-N: CC(=O)NC(N)C([NH])=O + [CH2]C#N | 375
- C-C: [CH2]NC(=O)C(N)NC(C)=O + [C]#N | 458
- C-H: [CH2]C(=O)NC(N)C(=O)NCC#N + [H] (hydrogen atom) | 413
- N-H: CC(=O)[N]C(N)C(=O)NCC#N + [H] (hydrogen atom) | 460
- C-H: CC(=O)N[C](N)C(=O)NCC#N + [H] (hydrogen atom) | 357
- N-H: CC(=O)NC([NH])C(=O)NCC#N + [H] (hydrogen atom) | 432
- N-H: CC(=O)NC(N)C(=O)[N]CC#N + [H] (hydrogen atom) | 473
- C-H: CC(=O)NC(N)C(=O)N[CH]C#N + [H] (hydrogen atom) | 356

## CC(=O)NC(N)C(=O)NCC(=O)O

- C-C: [CH3] (methyl radical) + NC(N[C]=O)C(=O)NCC(=O)O | 375
- C-N: C[C]=O (acetyl radical) + [NH]C(N)C(=O)NCC(=O)O | 410
- C-N: CC([NH])=O + N[CH]C(=O)NCC(=O)O | 370
- C-N: CC(=O)N[CH]C(=O)NCC(=O)O + [NH2] (amino radical) | 325
- C-C: CC(=O)N[CH]N + O=[C]NCC(=O)O | 361
- C-N: CC(=O)NC(N)[C]=O + [NH]CC(=O)O | 432
- C-N: CC(=O)NC(N)C([NH])=O + [CH2]C(=O)O | 400
- C-C: [CH2]NC(=O)C(N)NC(C)=O + O=[C]O | 354
- C-O: CC(=O)NC(N)C(=O)NC[C]=O + [OH] (hydroxyl radical) | 460
- C-H: [CH2]C(=O)NC(N)C(=O)NCC(=O)O + [H] (hydrogen atom) | 413
- N-H: CC(=O)[N]C(N)C(=O)NCC(=O)O + [H] (hydrogen atom) | 461
- C-H: CC(=O)N[C](N)C(=O)NCC(=O)O + [H] (hydrogen atom) | 343
- N-H: CC(=O)NC([NH])C(=O)NCC(=O)O + [H] (hydrogen atom) | 434
- N-H: CC(=O)NC(N)C(=O)[N]CC(=O)O + [H] (hydrogen atom) | 478
- C-H: CC(=O)NC(N)C(=O)N[CH]C(=O)O + [H] (hydrogen atom) | 352
- O-H: CC(=O)NC(N)C(=O)NCC([O])=O + [H] (hydrogen atom) | 465

## CC(=O)NC(N)C(=O)NCC(C)C

- C-C: [CH3] (methyl radical) + CC(C)CNC(=O)C(N)N[C]=O | 373
- C-N: C[C]=O (acetyl radical) + CC(C)CNC(=O)C([NH])N | 412
- C-N: CC([NH])=O + CC(C)CNC(=O)[CH]N | 378
- C-N: CC(=O)N[CH]C(=O)NCC(C)C + [NH2] (amino radical) | 326
- C-C: CC(=O)N[CH]N + CC(C)CN[C]=O | 363
- C-N: CC(=O)NC(N)[C]=O + CC(C)C[NH] | 437
- C-N: CC(=O)NC(N)C([NH])=O + [CH2]C(C)C | 425
- C-C: [CH2]NC(=O)C(N)NC(C)=O + C[CH]C (isopropyl radical) | 343
- C-C: C[CH]CNC(=O)C(N)NC(C)=O + [CH3] (methyl radical) | 374
- C-H: [CH2]C(=O)NC(N)C(=O)NCC(C)C + [H] (hydrogen atom) | 412
- C-H: CC(=O)N[C](N)C(=O)NCC(C)C + [H] (hydrogen atom) | 348
- N-H: CC(=O)NC([NH])C(=O)NCC(C)C + [H] (hydrogen atom) | 432
- N-H: CC(=O)NC(N)C(=O)[N]CC(C)C + [H] (hydrogen atom) | 465
- C-H: CC(=O)NC(N)C(=O)N[CH]C(C)C + [H] (hydrogen atom) | 392
- C-H: C[C](C)CNC(=O)C(N)NC(C)=O + [H] (hydrogen atom) | 408
- C-H: [CH2]C(C)CNC(=O)C(N)NC(C)=O + [H] (hydrogen atom) | 426

## CC(=O)NC(N)C(=O)NCC1CC1

- C-C: [CH3] (methyl radical) + NC(N[C]=O)C(=O)NCC1CC1 | 373
- C-N: C[C]=O (acetyl radical) + [NH]C(N)C(=O)NCC1CC1 | 412
- C-N: CC([NH])=O + N[CH]C(=O)NCC1CC1 | 359
- C-N: CC(=O)N[CH]C(=O)NCC1CC1 + [NH2] (amino radical) | 325
- C-C: CC(=O)N[CH]N + O=[C]NCC1CC1 | 362
- C-N: CC(=O)NC(N)[C]=O + [NH]CC1CC1 | 436
- C-N: CC(=O)NC(N)C([NH])=O + [CH2]C1CC1 | 411
- C-C: [CH2]NC(=O)C(N)NC(C)=O + [CH]1CC1 | 386
- C-H: [CH2]C(=O)NC(N)C(=O)NCC1CC1 + [H] (hydrogen atom) | 411
- N-H: CC(=O)[N]C(N)C(=O)NCC1CC1 + [H] (hydrogen atom) | 459
- C-H: CC(=O)N[C](N)C(=O)NCC1CC1 + [H] (hydrogen atom) | 345
- N-H: CC(=O)NC([NH])C(=O)NCC1CC1 + [H] (hydrogen atom) | 432
- N-H: CC(=O)NC(N)C(=O)[N]CC1CC1 + [H] (hydrogen atom) | 467
- C-H: CC(=O)NC(N)C(=O)N[CH]C1CC1 + [H] (hydrogen atom) | 385
- C-H: CC(=O)NC(N)C(=O)NCC1[CH]C1 + [H] (hydrogen atom) | 455

## CC(=O)NC(N)C(=O)NCC=O

- C-C: [CH3] (methyl radical) + NC(N[C]=O)C(=O)NCC=O | 368
- C-N: C[C]=O (acetyl radical) + [NH]C(N)C(=O)NCC=O | 406
- C-N: CC([NH])=O + N[CH]C(=O)NCC=O | 365
- C-N: CC(=O)N[CH]C(=O)NCC=O + [NH2] (amino radical) | 317
- C-C: CC(=O)N[CH]N + O=[C]NCC=O | 357
- C-N: CC(=O)NC(N)[C]=O + [NH]CC=O | 431
- C-N: CC(=O)NC(N)C([NH])=O + [CH2]C=O | 386
- C-C: [CH2]NC(=O)C(N)NC(C)=O + [CH]=O (formyl radical) | 315
- C-H: [CH2]C(=O)NC(N)C(=O)NCC=O + [H] (hydrogen atom) | 411
- N-H: CC(=O)[N]C(N)C(=O)NCC=O + [H] (hydrogen atom) | 453
- C-H: CC(=O)N[C](N)C(=O)NCC=O + [H] (hydrogen atom) | 346
- N-H: CC(=O)NC([NH])C(=O)NCC=O + [H] (hydrogen atom) | 434
- N-H: CC(=O)NC(N)C(=O)[N]CC=O + [H] (hydrogen atom) | 463
- C-H: CC(=O)NC(N)C(=O)N[CH]C=O + [H] (hydrogen atom) | 348
- C-H: CC(=O)NC(N)C(=O)NC[C]=O + [H] (hydrogen atom) | 375

## CC(=O)NC(N)C(=O)NCCN

- C-C: [CH3] (methyl radical) + NCCNC(=O)C(N)N[C]=O | 372
- C-N: C[C]=O (acetyl radical) + [NH]C(N)C(=O)NCCN | 412
- C-N: CC([NH])=O + N[CH]C(=O)NCCN | 358
- C-N: CC(=O)N[CH]C(=O)NCCN + [NH2] (amino radical) | 324
- C-C: CC(=O)N[CH]N + NCCN[C]=O | 360
- C-N: CC(=O)NC(N)[C]=O + [NH]CCN | 436
- C-N: CC(=O)NC(N)C([NH])=O + [CH2]CN | 428
- C-C: [CH2]NC(=O)C(N)NC(C)=O + [CH2]N | 322
- C-N: [CH2]CNC(=O)C(N)NC(C)=O + [NH2] (amino radical) | 366
- C-H: [CH2]C(=O)NC(N)C(=O)NCCN + [H] (hydrogen atom) | 413
- N-H: CC(=O)[N]C(N)C(=O)NCCN + [H] (hydrogen atom) | 458
- C-H: CC(=O)N[C](N)C(=O)NCCN + [H] (hydrogen atom) | 343
- N-H: CC(=O)NC([NH])C(=O)NCCN + [H] (hydrogen atom) | 435
- N-H: CC(=O)NC(N)C(=O)[N]CCN + [H] (hydrogen atom) | 469
- C-H: CC(=O)NC(N)C(=O)N[CH]CN + [H] (hydrogen atom) | 386
- C-H: CC(=O)NC(N)C(=O)NC[CH]N + [H] (hydrogen atom) | 390
- N-H: CC(=O)NC(N)C(=O)NCC[NH] + [H] (hydrogen atom) | 418

## CC(=O)NC(N)C(=O)NCCO

- C-C: [CH3] (methyl radical) + NC(N[C]=O)C(=O)NCCO | 370
- C-N: C[C]=O (acetyl radical) + [NH]C(N)C(=O)NCCO | 402
- C-N: CC([NH])=O + N[CH]C(=O)NCCO | 364
- C-N: CC(=O)N[CH]C(=O)NCCO + [NH2] (amino radical) | 321
- C-C: CC(=O)N[CH]N + O=[C]NCCO | 356
- C-N: CC(=O)NC(N)[C]=O + [NH]CCO | 427
- C-N: CC(=O)NC(N)C([NH])=O + [CH2]CO | 420
- C-C: [CH2]NC(=O)C(N)NC(C)=O + [CH2]O | 333
- C-O: [CH2]CNC(=O)C(N)NC(C)=O + [OH] (hydroxyl radical) | 394
- C-H: [CH2]C(=O)NC(N)C(=O)NCCO + [H] (hydrogen atom) | 407
- N-H: CC(=O)[N]C(N)C(=O)NCCO + [H] (hydrogen atom) | 447
- C-H: CC(=O)N[C](N)C(=O)NCCO + [H] (hydrogen atom) | 347
- N-H: CC(=O)NC([NH])C(=O)NCCO + [H] (hydrogen atom) | 424
- N-H: CC(=O)NC(N)C(=O)[N]CCO + [H] (hydrogen atom) | 468
- C-H: CC(=O)NC(N)C(=O)N[CH]CO + [H] (hydrogen atom) | 390
- C-H: CC(=O)NC(N)C(=O)NC[CH]O + [H] (hydrogen atom) | 389
- O-H: CC(=O)NC(N)C(=O)NCC[O] + [H] (hydrogen atom) | 439

## CC(=O)NC(N)C(=O)NCN

- C-C: [CH3] (methyl radical) + NCNC(=O)C(N)N[C]=O | 374
- C-N: C[C]=O (acetyl radical) + [NH]C(N)C(=O)NCN | 412
- C-N: CC([NH])=O + N[CH]C(=O)NCN | 374
- C-N: CC(=O)N[CH]C(=O)NCN + [NH2] (amino radical) | 330
- C-C: CC(=O)N[CH]N + NCN[C]=O | 362
- C-N: CC(=O)NC(N)[C]=O + [NH]CN | 436
- C-N: CC(=O)NC(N)C([NH])=O + [CH2]N | 405
- C-N: [CH2]NC(=O)C(N)NC(C)=O + [NH2] (amino radical) | 345
- C-H: [CH2]C(=O)NC(N)C(=O)NCN + [H] (hydrogen atom) | 411
- N-H: CC(=O)[N]C(N)C(=O)NCN + [H] (hydrogen atom) | 458
- C-H: CC(=O)N[C](N)C(=O)NCN + [H] (hydrogen atom) | 344
- N-H: CC(=O)NC([NH])C(=O)NCN + [H] (hydrogen atom) | 433
- N-H: CC(=O)NC(N)C(=O)[N]CN + [H] (hydrogen atom) | 471
- C-H: CC(=O)NC(N)C(=O)N[CH]N + [H] (hydrogen atom) | 381
- N-H: CC(=O)NC(N)C(=O)NC[NH] + [H] (hydrogen atom) | 428